Reaction thermochemistry (computed, gas phase, 298.15 K, ±0.8 kcal/mol):

| reaction | type | reaction enthalpy (kcal/mol) |
| --- | --- | --- |
| C#CC(NC(=O)c1ccccc1)C(=O)O + O (water) = C#CC(N)C(=O)O + O=C(O)c1ccccc1 (benzoic acid) | hydrolysis of the C(=O)-N bond | 4.0 |
| C#CC(NC(=O)c1ccccc1)C(=O)O + ClCl (chlorine) = C#CC(Cl)(NC(=O)c1ccccc1)C(=O)O + Cl (hydrogen chloride) | chlorination of a saturated carbon | -22.6 |
| C#CC(NC(=O)c1ccccc1)C(=O)O + C (methane) = C#CC(NC=O)C(=O)O + Cc1ccccc1 (toluene) | exchange of groups with methane | 9.4 |
| C#CC(NC(=O)c1ccccc1)C(=O)O + [H][H] (hydrogen) = C=CC(NC(=O)c1ccccc1)C(=O)O | hydrogenation of the C#C bond to C=C | -44.8 |